**Geometry (computed, gas phase, Å, at the energy minimum)**

27
C10H13F3O
F -1.670 3.138 -0.573
C 2.206 -1.377 0.072
C -0.865 -1.468 1.242
H 1.201 0.341 0.955
H -2.479 -0.781 2.563
C 1.091 -0.306 0.080
C -2.016 2.193 -1.447
C -1.608 -0.381 2.046
H -0.967 0.072 2.806
H 3.681 -0.815 -1.553
H -2.658 1.455 1.168
F -1.822 2.664 -2.665
H 1.903 -2.238 -0.527
H 1.356 -0.053 -2.071
H 1.799 1.428 -1.206
C -0.353 -0.769 -0.031
C 1.776 0.342 -1.145
C -1.298 0.391 -0.120
H 2.591 -1.726 1.028
O -1.274 1.076 -1.322
F -3.318 1.963 -1.289
H -0.057 -1.933 1.804
H -0.441 -1.411 -0.912
H 3.700 0.212 -0.110
C 3.072 -0.401 -0.754
C -1.979 0.635 0.998
H -1.571 -2.249 0.964
SMILES: FC(F)(F)OC1=CCC[C@@H]1C1CCC1